# Geometry (computed, gas phase, Å, at the energy minimum)

## CO[C@H](N)c1ccccc1C(N)=O, C9H12N2O2

Rotational constants (GHz): 0.960, 0.753, 0.513

25
CO[C@H](N)c1ccccc1C(N)=O C9H12N2O2
C 0.47 -1.19 0.50
C -1.20 2.13 -0.48
C -0.67 1.11 0.32
C -0.22 -0.16 -1.68
H 2.47 -0.27 -1.01
C -1.26 2.00 -1.86
H -1.55 3.02 0.01
H -0.81 0.73 -3.53
H -1.68 2.79 -2.46
C 2.63 -1.19 -0.45
H -1.13 -0.60 2.23
N -0.94 0.32 2.61
H -1.05 0.51 3.59
O -0.58 2.52 2.23
C -0.77 0.84 -2.46
O 1.41 -1.91 -0.28
H 0.99 -0.79 1.38
H 3.29 -1.84 -1.01
H -1.12 -2.38 0.16
H 0.20 -1.05 -2.14
N -0.56 -2.08 0.95
C -0.71 1.38 1.80
C -0.16 -0.05 -0.29
H -0.14 -2.91 1.35
H 3.08 -0.96 0.51

## N#CCCN(C=O)CC=O, C6H8N2O2

Rotational constants (GHz): 2.199, 1.062, 0.857

18
N#CCCN(C=O)CC=O C6H8N2O2
C -1.07 -0.98 -1.39
H 1.48 -0.14 1.46
C 1.95 -0.05 -1.15
H 0.69 1.43 1.63
N 2.33 -0.97 -1.74
O -2.75 0.22 1.05
C 0.81 0.57 0.97
C -1.62 0.63 1.22
C -0.69 -1.24 0.06
H -1.30 -1.89 -1.97
H 0.73 1.62 -0.93
C 1.45 1.06 -0.34
H -1.50 -1.82 0.51
H 2.30 1.70 -0.10
O -1.12 0.12 -1.88
H -1.40 1.58 1.74
N -0.50 -0.02 0.81
H 0.22 -1.84 0.08

## CC[C@H]1CCC[C@H]1OS(=O)(=O)O, C7H14O4S

Rotational constants (GHz): 1.166, 0.678, 0.516

26
CC[C@H]1CCC[C@H]1OS(=O)(=O)O C7H14O4S
H -0.53 -2.51 -1.53
H 0.97 0.36 1.19
H 2.35 0.57 -1.08
C -1.66 -0.90 0.75
H 1.54 3.43 -1.06
H -2.25 -1.80 0.58
O -0.79 3.49 -0.43
O 1.58 3.03 -0.18
H 2.46 -0.95 -0.21
H 0.98 -0.42 -2.79
C 0.65 0.09 0.19
C -0.29 -1.10 0.13
C 1.78 -0.29 -0.76
H 1.67 -1.92 -2.21
H -2.17 -0.09 0.22
O 0.16 2.54 1.66
H -1.08 -1.37 2.78
H -1.09 -0.88 -1.86
C 1.08 -1.05 -1.91
H -2.61 -0.50 2.66
H -1.09 0.36 2.43
C -0.31 -1.45 -1.37
C -1.61 -0.59 2.24
H 0.23 -1.90 0.67
S 0.11 2.64 0.25
O -0.07 1.23 -0.39

## CC[C@H]1CCC[C@@H]1OS(=O)(=O)O, C7H14O4S

Rotational constants (GHz): 1.289, 0.577, 0.466

26
CC[C@H]1CCC[C@@H]1OS(=O)(=O)O C7H14O4S
C 0.58 0.17 -0.02
H 0.77 -3.01 -1.21
C 0.39 -1.99 -1.14
H 2.18 -0.71 -1.26
H 1.03 -0.07 2.06
C 1.41 -1.02 -0.55
H 0.59 0.98 -0.75
C 2.50 1.26 1.22
O -3.53 1.17 0.19
H -4.27 0.81 -0.33
C 1.08 0.72 1.31
H 1.93 -1.50 0.29
C -0.86 -0.36 0.07
S -2.37 1.54 -0.82
H 3.21 0.48 0.93
O -2.94 1.89 -2.06
O -1.67 0.17 -1.04
H -1.72 -2.27 -0.52
H 0.09 -1.67 -2.13
O -1.53 2.41 -0.09
H -0.52 -2.33 0.78
H -1.36 -0.08 0.99
C -0.78 -1.86 -0.17
H 2.56 2.05 0.47
H 2.83 1.68 2.17
H 0.40 1.52 1.63

## CN(C)c1ccc(S)nc1, C7H10N2S

Rotational constants (GHz): 3.538, 0.581, 0.504

20
CN(C)c1ccc(S)nc1 C7H10N2S
C 0.48 -2.42 -0.13
S -0.14 4.10 -1.71
N -0.45 2.30 0.24
C -0.14 2.46 -1.04
C 0.20 0.11 -1.35
H -0.28 -2.50 2.28
N -0.24 -1.36 0.55
C -0.16 -0.09 -0.00
H 0.47 -0.71 -1.98
H -1.11 -0.96 2.41
H 0.66 -1.00 2.45
C -0.23 -1.45 2.00
C -0.45 1.06 0.74
H -0.71 0.99 1.79
H 0.34 -3.35 0.42
C 0.20 1.39 -1.87
H 0.46 1.56 -2.90
H 1.55 -2.23 -0.22
H 0.07 -2.58 -1.13
H -0.51 4.67 -0.56

## CC(=O)C[SiH2]COC(C)=O, C6H12O3Si

Rotational constants (GHz): 1.691, 0.773, 0.646

22
CC(=O)C[SiH2]COC(C)=O C6H12O3Si
H 2.00 1.49 2.83
H 3.16 0.18 2.52
O -0.60 -0.08 -2.69
C 2.12 0.43 2.62
C 1.35 0.08 1.38
H -0.62 2.44 -2.62
H -1.11 -1.88 1.35
H -1.27 -2.86 -0.83
H -0.63 2.36 -0.83
Si -0.85 -1.65 -0.09
C -1.86 -0.18 -0.68
O 1.74 -1.09 0.87
C 1.02 -1.50 -0.32
H -2.15 2.43 -1.70
C -1.13 2.05 -1.75
H 1.44 -2.48 -0.55
O 0.47 0.75 0.90
C -1.15 0.55 -1.79
H -2.80 -0.56 -1.09
H -2.10 0.49 0.14
H 1.27 -0.83 -1.14
H 1.71 -0.14 3.45